## Deprotonation enthalpies of CSCOCOCc1ccc(N)cc1 (computed, gas phase, 298.15 K, machine-learned potential, ±0.03 eV)

ion formed: atom, deprotonation enthalpy (eV)
- CSCOCOCc1ccc([NH-])cc1: N, 15.642